Vibrations, calculated (isolated molecules, harmonic)

CSN1CCN(C2CC2)CC1, C8H16N2S:

Harmonic vibrations (cm^-1): 57, 86, 102, 148, 160, 182, 221, 259, 307, 321, 339, 430, 451, 461, 507, 557, 698, 721, 765, 809, 839, 870, 893, 937, 954, 960, 975, 1004, 1018, 1049, 1075, 1075, 1089, 1089, 1139, 1149, 1178, 1202, 1218, 1223, 1242, 1244, 1303, 1308, 1330, 1343, 1358, 1388, 1403, 1410, 1430, 1460, 1468, 1488, 1489, 1492, 1499, 1507, 1514, 2942, 2945, 2972, 2973, 3041, 3060, 3083, 3084, 3102, 3104, 3133, 3135, 3148, 3153, 3238, 3250
Zero-point energy: 6.482 eV
Entropy at 298.15 K (vibrations below 60 cm^-1 counted as 60): 441.6 J/(mol K)
Rotational constants (GHz): 2.750, 0.446, 0.429

O=S(=O)(c1nc2c(o1)CCC2)[C@@]12CNCS[C@@H]1OCCCOC2, C14H20N2O5S2:

Harmonic vibrations (cm^-1): 26, 39, 61, 65, 94, 119, 123, 138, 142, 165, 173, 194, 206, 248, 259, 271, 283, 285, 296, 317, 329, 342, 354, 392, 441, 448, 489, 501, 516, 542, 548, 578, 590, 643, 654, 692, 704, 721, 750, 768, 776, 806, 827, 841, 863, 885, 902, 910, 914, 917, 941, 960, 978, 1000, 1002, 1042, 1048, 1065, 1078, 1113, 1115, 1129, 1150, 1159, 1164, 1169, 1179, 1192, 1201, 1221, 1235, 1257, 1264, 1276, 1281, 1287, 1292, 1318, 1325, 1331, 1338, 1354, 1372, 1376, 1386, 1393, 1402, 1403, 1413, 1422, 1436, 1482, 1485, 1489, 1490, 1498, 1501, 1503, 1506, 1512, 1520, 1528, 1668, 3020, 3027, 3041, 3044, 3051, 3053, 3060, 3067, 3071, 3071, 3086, 3088, 3097, 3101, 3106, 3108, 3112, 3131, 3137, 3540
Zero-point energy: 9.510 eV
Entropy at 298.15 K (vibrations below 60 cm^-1 counted as 60): 614.9 J/(mol K)
Rotational constants (GHz): 0.423, 0.190, 0.165